## Tautomeric equilibria (computed, isolated molecules, 298.15 K, ±2 kJ/mol)

tautomer A: tautomer B, ΔH (A to B) (kJ/mol), ΔG (A to B) (kJ/mol)
C=C(O)NC1CCCC(C(F)(F)F)C1: CC(=O)NC1CCCC(C(F)(F)F)C1, -104.0, -107.6
CC(O)=NC1CCCC(C(F)(F)F)C1: CC(=O)NC1CCCC(C(F)(F)F)C1, -52.8, -55.1
C#Cc1n[nH]c(P(C)C[N+](=O)[O-])n1: C#Cc1nc(P(C)C[N+](=O)[O-])n[nH]1, -1.7, -3.0
C#Cc1nnc(P(C)C=[N+]([O-])O)[nH]1: C#Cc1nc(P(C)C[N+](=O)[O-])n[nH]1, -54.8, -54.5
C#Cc1nnc(P(C)C[N+](=O)[O-])[nH]1: C#Cc1nc(P(C)C[N+](=O)[O-])n[nH]1, -18.3, -19.0
C#Cc1n[nH]c(P(C)C=[N+]([O-])O)n1: C#Cc1nc(P(C)C[N+](=O)[O-])n[nH]1, -37.5, -38.0
C=COC(O)=C[Si](C)(C)C: C=COC(=O)C[Si](C)(C)C, -100.8, -99.9
C=C(O)OC(C)CF: CC(=O)OC(C)CF, -112.2, -114.4
CS(=O)(=O)C1CCCC=C1O: CS(=O)(=O)C1CCCCC1=O, -30.8, -31.4
CS(=O)(=O)C1=C(O)CCCC1: CS(=O)(=O)C1CCCCC1=O, -10.6, -11.8
C=CC1=CC2=CC=CC(C(=O)OC)C2=N1: C=Cc1cc2cccc(C(=O)OC)c2[nH]1, -177.7, -175.0